**Conformers, calculated (isolated molecules, atoms numbered as in the SMILES, hydrogens last, from a machine-learned potential, ±0.1 kcal/mol)**

C=CCC(=O)Nc1cncn1[C@@H](C)[C@@H](SC)C(=O)OC:

| conformer | shape | ΔE (kcal/mol) |
| --- | --- | --- |
| 1 | C1-C2-C3-C4 114°; C2-C3-C4-O5 145°; C3-C4-N6-C7 -178°; C4-N6-C7-C8 116°; C10-N11-C12-C13 -49° | 0.00 |
| 2 | C1-C2-C3-C4 -130°; C2-C3-C4-O5 -32°; C3-C4-N6-C7 11°; C4-N6-C7-C8 71°; C10-N11-C12-C13 123° | 0.66 |
| 3 | C1-C2-C3-C4 -16°; C2-C3-C4-O5 77°; C3-C4-N6-C7 -174°; C4-N6-C7-C8 94°; C10-N11-C12-C13 137° | 1.24 |
| 4 | C1-C2-C3-C4 4°; C2-C3-C4-O5 -99°; C3-C4-N6-C7 -168°; C4-N6-C7-C8 27°; C10-N11-C12-C13 -44° | 1.50 |
| 5 | C1-C2-C3-C4 118°; C2-C3-C4-O5 68°; C3-C4-N6-C7 178°; C4-N6-C7-C8 121°; C10-N11-C12-C13 -9° | 2.38 |

C=CCC(=O)Nc1cncn1[C@@H](C)[C@H](SC)C(=O)OC:

| conformer | shape | ΔE (kcal/mol) |
| --- | --- | --- |
| 1 | C1-C2-C3-C4 111°; C2-C3-C4-O5 138°; C3-C4-N6-C7 -174°; C4-N6-C7-C8 32°; C10-N11-C12-C13 -50°; hydrogen bond N6-H···O18 2.05 Å | 0.00 |
| 2 | C1-C2-C3-C4 4°; C2-C3-C4-O5 -89°; C3-C4-N6-C7 179°; C4-N6-C7-C8 112°; C10-N11-C12-C13 -58° | 2.80 |
| 3 | C1-C2-C3-C4 114°; C2-C3-C4-O5 87°; C3-C4-N6-C7 169°; C4-N6-C7-C8 -19°; C10-N11-C12-C13 130°; hydrogen bond N6-H···O18 1.84 Å | 3.33 |
| 4 | C1-C2-C3-C4 -125°; C2-C3-C4-O5 -59°; C3-C4-N6-C7 -176°; C4-N6-C7-C8 112°; C10-N11-C12-C13 -64° | 4.28 |
| 5 | C1-C2-C3-C4 -103°; C2-C3-C4-O5 -155°; C3-C4-N6-C7 175°; C4-N6-C7-C8 10°; C10-N11-C12-C13 124° | 5.03 |

C=CCC(=O)Nc1nc(OC)c(/C(=N\[C@@H]2CN2)OC)c(C(N)=O)n1:

| conformer | shape | ΔE (kcal/mol) |
| --- | --- | --- |
| 1 | C1-C2-C3-C4 130°; C2-C3-C4-O5 2°; C3-C4-N6-C7 -1°; C4-N6-C7-N8 0°; N8-C9-O10-C11 -1° | 0.00 |
| 2 | C1-C2-C3-C4 124°; C2-C3-C4-O5 98°; C3-C4-N6-C7 -6°; C4-N6-C7-N8 167°; N8-C9-O10-C11 -3° | 0.22 |
| 3 | C1-C2-C3-C4 -129°; C2-C3-C4-O5 -88°; C3-C4-N6-C7 -2°; C4-N6-C7-N8 176°; N8-C9-O10-C11 -3°; hydrogen bond N22-H···N17 2.01 Å | 0.43 |
| 4 | C1-C2-C3-C4 129°; C2-C3-C4-O5 11°; C3-C4-N6-C7 -179°; C4-N6-C7-N8 179°; N8-C9-O10-C11 -1° | 1.20 |
| 5 | C1-C2-C3-C4 130°; C2-C3-C4-O5 22°; C3-C4-N6-C7 -176°; C4-N6-C7-N8 178°; N8-C9-O10-C11 0° | 1.31 |

C=CCC(=O)c1cc(B(O)OC(C)=O)ccc1S:

| conformer | shape | ΔE (kcal/mol) |
| --- | --- | --- |
| 1 | C1-C2-C3-C4 124°; C2-C3-C4-O5 93°; C3-C4-C6-C7 6°; C7-C8-B9-O10 -1°; C8-B9-O10-H25 180°; hydrogen bond O10-H···O14 1.86 Å | 0.00 |
| 2 | C1-C2-C3-C4 110°; C2-C3-C4-O5 -110°; C3-C4-C6-C7 12°; C7-C8-B9-O10 0°; C8-B9-O10-H25 -180°; hydrogen bond O10-H···O14 1.87 Å | 0.29 |
| 3 | C1-C2-C3-C4 -109°; C2-C3-C4-O5 105°; C3-C4-C6-C7 -6°; C7-C8-B9-O10 1°; C8-B9-O10-H25 180°; hydrogen bond O10-H···O14 1.87 Å | 0.39 |
| 4 | C1-C2-C3-C4 -113°; C2-C3-C4-O5 140°; C3-C4-C6-C7 64°; C7-C8-B9-O10 0°; C8-B9-O10-H25 180°; hydrogen bond O10-H···O14 1.87 Å | 4.07 |

C=CCC(=O)c1cc(CCCC)no1:

| conformer | shape | ΔE (kcal/mol) |
| --- | --- | --- |
| 1 | C1-C2-C3-C4 130°; C2-C3-C4-O5 9°; C3-C4-C6-C7 -177°; C7-C8-C9-C10 65°; C8-C9-C10-C11 65° | 0.00 |
| 2 | C1-C2-C3-C4 -111°; C2-C3-C4-O5 109°; C3-C4-C6-C7 177°; C7-C8-C9-C10 65°; C8-C9-C10-C11 64° | 0.12 |
| 3 | C1-C2-C3-C4 -129°; C2-C3-C4-O5 -7°; C3-C4-C6-C7 178°; C7-C8-C9-C10 -64°; C8-C9-C10-C11 -58° | 0.12 |
| 4 | C1-C2-C3-C4 111°; C2-C3-C4-O5 94°; C3-C4-C6-C7 172°; C7-C8-C9-C10 67°; C8-C9-C10-C11 -179° | 0.14 |
| 5 | C1-C2-C3-C4 110°; C2-C3-C4-O5 94°; C3-C4-C6-C7 174°; C7-C8-C9-C10 65°; C8-C9-C10-C11 58° | 0.15 |

C=CCC(=O)c1ccn(C(=O)N(/C=N/O)[C@@H]2C[C@H](F)[C@@H]2OC=C)c1:

| conformer | shape | ΔE (kcal/mol) |
| --- | --- | --- |
| 1 | C1-C2-C3-C4 -131°; C2-C3-C4-O5 -17°; C3-C4-C6-C7 176°; C8-N9-C10-O11 22°; N9-C10-N12-C13 47° | 0.00 |
| 2 | C1-C2-C3-C4 123°; C2-C3-C4-O5 97°; C3-C4-C6-C7 -1°; C8-N9-C10-O11 23°; N9-C10-N12-C13 45° | 1.28 |
| 3 | C1-C2-C3-C4 -6°; C2-C3-C4-O5 100°; C3-C4-C6-C7 178°; C8-N9-C10-O11 148°; N9-C10-N12-C13 -26° | 2.01 |
| 4 | C1-C2-C3-C4 117°; C2-C3-C4-O5 90°; C3-C4-C6-C7 175°; C8-N9-C10-O11 21°; N9-C10-N12-C13 50° | 2.74 |
| 5 | C1-C2-C3-C4 114°; C2-C3-C4-O5 -107°; C3-C4-C6-C7 6°; C8-N9-C10-O11 22°; N9-C10-N12-C13 49° | 2.91 |